**Bond strengths, computed (isolated molecules, 298.15 K, ±0.6 kcal/mol)**

NC(N)C(=O)NCCl

{"bond": "N-H", "radicals_formed": "NC(N)C(=O)[N]CCl + hydrogen atom, [H]", "bond_dissociation_enthalpy_kcal_per_mol": 112.9}
{"bond": "N-H", "radicals_formed": "[NH]C(N)C(=O)NCCl + hydrogen atom, [H]", "bond_dissociation_enthalpy_kcal_per_mol": 100.9}
{"bond": "C-N", "radicals_formed": "NC(N)[C]=O + [NH]CCl", "bond_dissociation_enthalpy_kcal_per_mol": 99.4}
{"bond": "C-N", "radicals_formed": "[NH]C(=O)C(N)N + [CH2]Cl", "bond_dissociation_enthalpy_kcal_per_mol": 98.3}
{"bond": "C-H", "radicals_formed": "NC(N)C(=O)N[CH]Cl + hydrogen atom, [H]", "bond_dissociation_enthalpy_kcal_per_mol": 95.9}
{"bond": "C-C", "radicals_formed": "N[CH]N + O=[C]NCCl", "bond_dissociation_enthalpy_kcal_per_mol": 84.8}
{"bond": "C-H", "radicals_formed": "N[C](N)C(=O)NCCl + hydrogen atom, [H]", "bond_dissociation_enthalpy_kcal_per_mol": 81.1}
{"bond": "C-Cl", "radicals_formed": "[CH2]NC(=O)C(N)N + chlorine atom, [Cl]", "bond_dissociation_enthalpy_kcal_per_mol": 77.6}
{"bond": "C-N", "radicals_formed": "amino radical, [NH2] + N[CH]C(=O)NCCl", "bond_dissociation_enthalpy_kcal_per_mol": 74.1}

FCC=C=Cc1ccc(C(F)(F)F)cc1

{"bond": "C-F", "radicals_formed": "FCC=C=Cc1ccc([C](F)F)cc1 + fluorine atom, [F]", "bond_dissociation_enthalpy_kcal_per_mol": 117.8}
{"bond": "C-H", "radicals_formed": "FCC=C=Cc1c[c]c(C(F)(F)F)cc1 + hydrogen atom, [H]", "bond_dissociation_enthalpy_kcal_per_mol": 114.1}
{"bond": "C-H", "radicals_formed": "FCC=C=Cc1[c]cc(C(F)(F)F)cc1 + hydrogen atom, [H]", "bond_dissociation_enthalpy_kcal_per_mol": 113.6}
{"bond": "C-C", "radicals_formed": "FCC=C=Cc1cc[c]cc1 + F[C](F)F", "bond_dissociation_enthalpy_kcal_per_mol": 110.8}
{"bond": "C-F", "radicals_formed": "fluorine atom, [F] + [CH2]C=C=Cc1ccc(C(F)(F)F)cc1", "bond_dissociation_enthalpy_kcal_per_mol": 98.9}
{"bond": "C-C", "radicals_formed": "[CH]=C=CCF + FC(F)(F)c1cc[c]cc1", "bond_dissociation_enthalpy_kcal_per_mol": 96.3}
{"bond": "C-H", "radicals_formed": "F[CH]C=C=Cc1ccc(C(F)(F)F)cc1 + hydrogen atom, [H]", "bond_dissociation_enthalpy_kcal_per_mol": 87.9}
{"bond": "C-H", "radicals_formed": "FCC=C=[C]c1ccc(C(F)(F)F)cc1 + hydrogen atom, [H]", "bond_dissociation_enthalpy_kcal_per_mol": 87.7}
{"bond": "C-H", "radicals_formed": "FC[C]=C=Cc1ccc(C(F)(F)F)cc1 + hydrogen atom, [H]", "bond_dissociation_enthalpy_kcal_per_mol": 84.7}
{"bond": "C-C", "radicals_formed": "[CH2]F + [CH]=C=Cc1ccc(C(F)(F)F)cc1", "bond_dissociation_enthalpy_kcal_per_mol": 74.6}

CC(=O)Nc1cnc(S(N)(=O)=O)nc1N

{"bond": "C-N", "radicals_formed": "CC([NH])=O + Nc1[c]cnc(S(N)(=O)=O)n1", "bond_dissociation_enthalpy_kcal_per_mol": 111.5}
{"bond": "C-N", "radicals_formed": "CC(=O)Nc1[c]nc(S(N)(=O)=O)nc1 + amino radical, [NH2]", "bond_dissociation_enthalpy_kcal_per_mol": 109.1}
{"bond": "C-H", "radicals_formed": "CC(=O)Nc1[c]nc(S(N)(=O)=O)nc1N + hydrogen atom, [H]", "bond_dissociation_enthalpy_kcal_per_mol": 108.1}
{"bond": "N-H", "radicals_formed": "CC(=O)Nc1cnc(S([NH])(=O)=O)nc1N + hydrogen atom, [H]", "bond_dissociation_enthalpy_kcal_per_mol": 107.7}
{"bond": "C-H", "radicals_formed": "[CH2]C(=O)Nc1cnc(S(N)(=O)=O)nc1N + hydrogen atom, [H]", "bond_dissociation_enthalpy_kcal_per_mol": 98.3}
{"bond": "N-H", "radicals_formed": "CC(=O)Nc1cnc(S(N)(=O)=O)nc1[NH] + hydrogen atom, [H]", "bond_dissociation_enthalpy_kcal_per_mol": 94.7}
{"bond": "N-H", "radicals_formed": "CC(=O)[N]c1cnc(S(N)(=O)=O)nc1N + hydrogen atom, [H]", "bond_dissociation_enthalpy_kcal_per_mol": 94.4}
{"bond": "C-C", "radicals_formed": "methyl radical, [CH3] + Nc1nc(S(N)(=O)=O)ncc1N[C]=O", "bond_dissociation_enthalpy_kcal_per_mol": 90.8}
{"bond": "C-N", "radicals_formed": "acetyl radical, C[C]=O + [NH]c1cnc(S(N)(=O)=O)nc1N", "bond_dissociation_enthalpy_kcal_per_mol": 78.9}
{"bond": "N-S", "radicals_formed": "CC(=O)Nc1cnc([S](=O)=O)nc1N + amino radical, [NH2]", "bond_dissociation_enthalpy_kcal_per_mol": 78.8}
{"bond": "C-S", "radicals_formed": "CC(=O)Nc1cn[c]nc1N + N[S](=O)=O", "bond_dissociation_enthalpy_kcal_per_mol": 77.5}

CCOc1ccnnc1

{"bond": "C-H", "radicals_formed": "CCOc1[c]cnnc1 + hydrogen atom, [H]", "bond_dissociation_enthalpy_kcal_per_mol": 111.5}
{"bond": "C-H", "radicals_formed": "CCOc1c[c]nnc1 + hydrogen atom, [H]", "bond_dissociation_enthalpy_kcal_per_mol": 108.3}
{"bond": "C-H", "radicals_formed": "CCOc1[c]nncc1 + hydrogen atom, [H]", "bond_dissociation_enthalpy_kcal_per_mol": 107.1}
{"bond": "C-H", "radicals_formed": "[CH2]COc1ccnnc1 + hydrogen atom, [H]", "bond_dissociation_enthalpy_kcal_per_mol": 103.1}
{"bond": "C-O", "radicals_formed": "CC[O] + [c]1ccnnc1", "bond_dissociation_enthalpy_kcal_per_mol": 102.5}
{"bond": "C-H", "radicals_formed": "C[CH]Oc1ccnnc1 + hydrogen atom, [H]", "bond_dissociation_enthalpy_kcal_per_mol": 97.1}
{"bond": "C-C", "radicals_formed": "methyl radical, [CH3] + [CH2]Oc1ccnnc1", "bond_dissociation_enthalpy_kcal_per_mol": 90.3}
{"bond": "C-O", "radicals_formed": "ethyl radical, [CH2]C + [O]c1ccnnc1", "bond_dissociation_enthalpy_kcal_per_mol": 74.6}

N#CN1CCC(C(=O)O)CC1=O

{"bond": "C-N", "radicals_formed": "[C]#N + O=C1CC(C(=O)O)CC[N]1", "bond_dissociation_enthalpy_kcal_per_mol": 114.9}
{"bond": "O-H", "radicals_formed": "N#CN1CCC(C([O])=O)CC1=O + hydrogen atom, [H]", "bond_dissociation_enthalpy_kcal_per_mol": 111.0}
{"bond": "C-O", "radicals_formed": "N#CN1CCC([C]=O)CC1=O + hydroxyl radical, [OH]", "bond_dissociation_enthalpy_kcal_per_mol": 110.1}
{"bond": "C-H", "radicals_formed": "N#CN1C[CH]C(C(=O)O)CC1=O + hydrogen atom, [H]", "bond_dissociation_enthalpy_kcal_per_mol": 100.7}
{"bond": "C-H", "radicals_formed": "N#CN1[CH]CC(C(=O)O)CC1=O + hydrogen atom, [H]", "bond_dissociation_enthalpy_kcal_per_mol": 94.3}
{"bond": "C-H", "radicals_formed": "N#CN1CCC(C(=O)O)[CH]C1=O + hydrogen atom, [H]", "bond_dissociation_enthalpy_kcal_per_mol": 93.6}
{"bond": "C-H", "radicals_formed": "N#CN1CC[C](C(=O)O)CC1=O + hydrogen atom, [H]", "bond_dissociation_enthalpy_kcal_per_mol": 91.3}
{"bond": "C-C", "radicals_formed": "N#CN1CC[CH]CC1=O + O=[C]O", "bond_dissociation_enthalpy_kcal_per_mol": 89.8}

CC(C)c1ccc2c(S)c[nH]c2c1

{"bond": "C-H", "radicals_formed": "CC(C)c1ccc2c(S)[c][nH]c2c1 + hydrogen atom, [H]", "bond_dissociation_enthalpy_kcal_per_mol": 118.2}
{"bond": "C-H", "radicals_formed": "CC(C)c1c[c]c2c(S)c[nH]c2c1 + hydrogen atom, [H]", "bond_dissociation_enthalpy_kcal_per_mol": 113.7}
{"bond": "C-H", "radicals_formed": "CC(C)c1[c]c2[nH]cc(S)c2cc1 + hydrogen atom, [H]", "bond_dissociation_enthalpy_kcal_per_mol": 113.1}
{"bond": "C-H", "radicals_formed": "CC(C)c1[c]cc2c(S)c[nH]c2c1 + hydrogen atom, [H]", "bond_dissociation_enthalpy_kcal_per_mol": 112.3}
{"bond": "C-H", "radicals_formed": "[CH2]C(C)c1ccc2c(S)c[nH]c2c1 + hydrogen atom, [H]", "bond_dissociation_enthalpy_kcal_per_mol": 101.5}
{"bond": "C-C", "radicals_formed": "isopropyl radical, C[CH]C + Sc1c[nH]c2c[c]ccc12", "bond_dissociation_enthalpy_kcal_per_mol": 100.9}
{"bond": "C-S", "radicals_formed": "CC(C)c1ccc2[c]c[nH]c2c1 + sulfanyl radical, [SH]", "bond_dissociation_enthalpy_kcal_per_mol": 95.4}
{"bond": "C-H", "radicals_formed": "C[C](C)c1ccc2c(S)c[nH]c2c1 + hydrogen atom, [H]", "bond_dissociation_enthalpy_kcal_per_mol": 86.4}
{"bond": "N-H", "radicals_formed": "CC(C)c1ccc2c(c1)[N]C=C2S + hydrogen atom, [H]", "bond_dissociation_enthalpy_kcal_per_mol": 86.3}
{"bond": "C-C", "radicals_formed": "methyl radical, [CH3] + C[CH]c1ccc2c(S)c[nH]c2c1", "bond_dissociation_enthalpy_kcal_per_mol": 76.2}
{"bond": "S-H", "radicals_formed": "CC(C)c1ccc2c([S])c[nH]c2c1 + hydrogen atom, [H]", "bond_dissociation_enthalpy_kcal_per_mol": 74.5}

COC(=O)c1cncc(C(N)=O)c1

{"bond": "C-H", "radicals_formed": "COC(=O)c1[c]c(C(N)=O)cnc1 + hydrogen atom, [H]", "bond_dissociation_enthalpy_kcal_per_mol": 111.7}
{"bond": "N-H", "radicals_formed": "COC(=O)c1cncc(C([NH])=O)c1 + hydrogen atom, [H]", "bond_dissociation_enthalpy_kcal_per_mol": 111.2}
{"bond": "C-H", "radicals_formed": "COC(=O)c1[c]ncc(C(N)=O)c1 + hydrogen atom, [H]", "bond_dissociation_enthalpy_kcal_per_mol": 108.5}
{"bond": "C-C", "radicals_formed": "CO[C]=O + NC(=O)c1c[c]cnc1", "bond_dissociation_enthalpy_kcal_per_mol": 107.3}
{"bond": "C-H", "radicals_formed": "COC(=O)c1cn[c]c(C(N)=O)c1 + hydrogen atom, [H]", "bond_dissociation_enthalpy_kcal_per_mol": 105.0}
{"bond": "C-O", "radicals_formed": "methoxy radical, C[O] + NC(=O)c1cncc([C]=O)c1", "bond_dissociation_enthalpy_kcal_per_mol": 101.5}
{"bond": "C-C", "radicals_formed": "COC(=O)c1c[c]cnc1 + N[C]=O", "bond_dissociation_enthalpy_kcal_per_mol": 100.4}
{"bond": "C-H", "radicals_formed": "[CH2]OC(=O)c1cncc(C(N)=O)c1 + hydrogen atom, [H]", "bond_dissociation_enthalpy_kcal_per_mol": 99.6}
{"bond": "C-N", "radicals_formed": "COC(=O)c1cncc([C]=O)c1 + amino radical, [NH2]", "bond_dissociation_enthalpy_kcal_per_mol": 99.0}
{"bond": "C-O", "radicals_formed": "methyl radical, [CH3] + NC(=O)c1cncc(C([O])=O)c1", "bond_dissociation_enthalpy_kcal_per_mol": 89.3}